## Computed electron affinities of radicals (gas phase, 298.15 K, from a machine-learned potential, ±1.8 kJ/mol)

radical: anion; electron affinity (kJ/mol)
[S]c1cc[nH]n1: [S-]c1cc[nH]n1; 207
SC1=N[N]C=C1: Sc1cc[n-]n1; 272